Calculated tautomers (gas phase, 298.15 K, machine-learned potential, ±3 kJ/mol):

| tautomer A | tautomer B | ΔH (A to B) (kJ/mol) | ΔG (A to B) (kJ/mol) |
| --- | --- | --- | --- |
| CC(=O)Oc1cc(C2CC2)cc(C2CC2)n1 | C=C(O)Oc1cc(C2CC2)cc(C2CC2)n1 | 92.3 | 96.4 |
| CC(=O)Oc1cc(F)cc(CO)n1 | C=C(O)Oc1cc(F)cc(CO)n1 | 91.0 | 94.5 |